**Geometry and vibrations, computed (gas phase, Å, at the energy minimum)**

NS(=O)(=O)c1cccc(NS(=O)(=O)C2CC2)c1, C9H12N2O4S2:

Harmonic vibrations (cm^-1): 16, 20, 45, 71, 109, 117, 144, 165, 195, 225, 242, 275, 295, 305, 336, 376, 404, 418, 444, 471, 496, 523, 539, 551, 584, 604, 619, 652, 702, 723, 736, 790, 808, 834, 856, 892, 908, 926, 937, 943, 957, 1007, 1016, 1072, 1086, 1088, 1102, 1106, 1116, 1124, 1186, 1193, 1195, 1206, 1220, 1257, 1302, 1340, 1346, 1365, 1414, 1431, 1465, 1489, 1505, 1519, 1589, 1634, 1646, 3158, 3162, 3192, 3193, 3199, 3218, 3227, 3250, 3262, 3542, 3571, 3659
Zero-point energy: 137.1 kcal/mol
Entropy at 298.15 K (vibrations below 60 cm^-1 counted as 60): 539.4 J/(mol K)
Rotational constants (GHz): 0.832, 0.208, 0.202

29
NS(=O)(=O)c1cccc(NS(=O)(=O)C2CC2)c1
C -1.862 -0.026 1.866
H -0.213 2.085 -2.876
C 0.579 2.304 -0.878
H -2.757 -1.092 3.604
C 1.108 0.255 0.271
H 1.058 -0.392 -5.143
C 0.707 -0.475 -0.843
O -1.155 0.076 -4.123
S 0.747 -0.320 2.855
C 0.172 1.588 -1.999
N 1.129 -0.876 -4.261
O -0.588 -2.041 -2.917
H 0.529 3.383 -0.884
N 1.576 -0.421 1.427
O 1.413 -1.235 3.721
C -0.851 -0.935 2.510
H -1.539 0.978 1.638
H -2.525 -0.483 1.148
H 0.715 -1.557 -0.832
O 0.617 1.063 3.175
H 1.382 2.199 1.119
H -0.844 -1.987 2.262
C -1.999 -0.383 3.311
H -1.761 0.384 4.032
C 1.060 1.649 0.248
S -0.247 -0.732 -3.376
H 1.409 -1.841 -4.356
C 0.258 0.202 -1.970
H 1.881 -1.372 1.270

NS(=O)(=O)c1cccc(NS(=O)(=O)c2cnc3c(n2)CC3)c1, C12H12N4O4S2:

Harmonic vibrations (cm^-1): 12, 19, 28, 67, 75, 98, 123, 139, 159, 170, 191, 222, 254, 266, 293, 300, 304, 329, 358, 374, 403, 417, 452, 461, 493, 502, 522, 547, 556, 577, 583, 611, 621, 647, 683, 706, 733, 750, 754, 768, 799, 810, 866, 891, 911, 915, 940, 943, 946, 954, 1006, 1016, 1046, 1085, 1090, 1094, 1105, 1124, 1154, 1185, 1190, 1192, 1194, 1201, 1228, 1257, 1262, 1298, 1321, 1341, 1370, 1379, 1406, 1434, 1441, 1456, 1476, 1487, 1521, 1590, 1601, 1630, 1635, 1646, 3084, 3088, 3142, 3155, 3200, 3201, 3219, 3220, 3224, 3540, 3544, 3656
Zero-point energy: 154.8 kcal/mol
Entropy at 298.15 K (vibrations below 60 cm^-1 counted as 60): 593.9 J/(mol K)
Rotational constants (GHz): 0.351, 0.222, 0.164

34
NS(=O)(=O)c1cccc(NS(=O)(=O)c2cnc3c(n2)CC3)c1
H -2.407 2.866 0.755
H 0.146 -2.636 1.957
N -1.103 -2.235 -1.949
H -0.460 -0.908 -3.430
S -1.176 1.008 2.556
C -1.454 2.578 0.337
H -1.232 -4.642 0.102
C 0.995 -1.049 -1.866
C 0.184 2.645 -1.438
H -1.652 3.742 -1.452
N 2.198 1.274 -1.317
S 2.054 0.194 -2.564
H 1.176 0.537 1.032
O -2.564 1.309 2.694
H 0.932 -4.050 1.196
N 1.416 -1.534 -0.677
H -0.935 2.498 4.191
H 2.844 0.886 -0.640
C -0.635 1.694 1.027
H 0.182 1.239 4.292
O 1.325 0.821 -3.614
O 3.357 -0.338 -2.763
C 0.254 -3.214 1.043
N -0.342 1.855 3.687
C 0.534 -2.374 -0.185
H 0.514 2.997 -2.405
C 0.580 1.268 0.504
C -0.207 -1.371 -2.488
O -0.686 -0.335 2.621
H -1.997 -3.234 0.879
C -1.029 3.054 -0.900
C -1.116 -3.589 0.350
C -0.677 -2.703 -0.797
C 0.984 1.745 -0.736

NS(=O)(=O)c1cccc(O[C@@]23CCC[C@@H]2CC3)c1, C13H17NO3S:

Harmonic vibrations (cm^-1): 17, 38, 51, 66, 82, 125, 150, 173, 216, 225, 239, 291, 303, 322, 367, 388, 397, 407, 452, 462, 503, 557, 562, 592, 598, 615, 626, 670, 699, 722, 740, 805, 812, 841, 866, 874, 890, 894, 919, 927, 931, 964, 971, 986, 995, 1009, 1014, 1060, 1069, 1090, 1097, 1098, 1125, 1174, 1175, 1178, 1194, 1217, 1219, 1240, 1254, 1266, 1284, 1287, 1293, 1313, 1325, 1341, 1349, 1354, 1366, 1410, 1465, 1469, 1485, 1492, 1496, 1515, 1518, 1590, 1629, 1646, 3042, 3046, 3049, 3061, 3072, 3095, 3104, 3110, 3113, 3120, 3137, 3193, 3208, 3222, 3246, 3539, 3655
Zero-point energy: 180.8 kcal/mol
Entropy at 298.15 K (vibrations below 60 cm^-1 counted as 60): 540.3 J/(mol K)
Rotational constants (GHz): 0.739, 0.224, 0.197

35
NS(=O)(=O)c1cccc(O[C@@]23CCC[C@@H]2CC3)c1
C -0.090 2.857 1.656
O 1.612 0.108 0.022
N -3.112 -3.038 0.631
H 0.434 0.806 2.101
C 1.619 2.569 -0.002
C -0.768 -2.614 -0.598
H 1.392 4.407 1.159
H 2.959 -2.015 0.054
H 2.120 -4.317 -0.308
H 2.024 3.030 2.063
C 0.106 1.640 -1.292
H -0.834 3.375 1.048
H -0.339 3.041 2.700
C 1.433 -3.484 -0.330
O -2.643 -4.105 -1.562
C 0.818 3.013 -1.252
C 1.320 3.327 1.283
H -3.449 -3.978 0.781
C -0.077 1.364 1.313
C 1.910 -2.200 -0.127
H 2.676 2.400 -0.192
C -0.315 -1.311 -0.403
H 1.419 3.246 -2.126
C 0.079 -3.709 -0.572
H -3.811 -2.335 0.818
H -1.077 0.949 1.198
H 0.444 1.002 -2.106
O -3.024 -1.640 -1.401
H -0.983 1.657 -1.284
H -0.306 -4.700 -0.754
H 0.149 3.850 -1.056
C 1.040 -1.106 -0.164
S -2.490 -2.859 -0.883
C 0.780 1.264 0.048
H -1.016 -0.495 -0.464

NS(=O)(=O)c1cccc(O[C@@H]2CCCN[C@@H]2Br)c1, C11H15BrN2O3S:

Harmonic vibrations (cm^-1): 14, 28, 28, 55, 95, 119, 140, 149, 164, 206, 240, 274, 294, 299, 305, 336, 370, 390, 411, 446, 456, 481, 500, 504, 558, 562, 596, 606, 625, 632, 697, 710, 717, 807, 850, 872, 881, 884, 915, 923, 925, 966, 995, 998, 1012, 1056, 1089, 1096, 1096, 1108, 1130, 1164, 1178, 1182, 1192, 1196, 1234, 1251, 1279, 1307, 1315, 1344, 1352, 1357, 1373, 1388, 1402, 1410, 1422, 1465, 1479, 1493, 1495, 1506, 1519, 1590, 1630, 1647, 2994, 3026, 3046, 3056, 3087, 3108, 3111, 3132, 3196, 3212, 3225, 3226, 3536, 3565, 3651
Zero-point energy: 164.3 kcal/mol
Entropy at 298.15 K (vibrations below 60 cm^-1 counted as 60): 561.0 J/(mol K)
Rotational constants (GHz): 0.521, 0.166, 0.155

33
NS(=O)(=O)c1cccc(O[C@@H]2CCCN[C@@H]2Br)c1
C -0.788 -0.679 1.002
H 2.453 2.024 -3.105
H -1.270 -2.772 3.645
H 0.666 -3.511 -0.131
H -1.038 0.333 0.726
H 0.577 1.587 -4.621
H 1.073 1.071 0.240
C 0.244 0.115 -1.533
O -2.692 -0.798 4.312
H 0.658 2.918 -0.987
H 1.411 3.438 -3.106
H 1.380 -0.344 -3.274
C -1.174 -1.145 2.257
C 0.426 0.128 -3.035
C -0.122 -1.548 0.146
H -0.861 1.749 4.037
H -0.736 0.549 -1.298
S -1.988 -0.023 3.343
H -0.364 -0.471 -3.486
C 0.144 -2.858 0.554
C -0.932 -2.443 2.674
H -0.611 0.421 5.038
C 1.462 2.388 -2.825
C 1.277 1.001 -0.823
H -0.061 -4.318 2.098
O -2.639 0.970 2.547
C 0.401 1.565 -3.545
N -0.742 0.748 4.092
H -0.585 2.004 -3.369
Br 3.043 0.122 -0.889
C -0.263 -3.299 1.801
N 1.370 2.315 -1.372
O 0.281 -1.238 -1.114